Calculated conformers (gas phase, atoms numbered as in the SMILES, hydrogens last, machine-learned potential, ±0.4 kJ/mol)

COC[C@H](OC(F)(F)F)c1ccccc1

| conformer | shape | ΔE (kJ/mol) |
| --- | --- | --- |
| 1 | C1-O2-C3-C4 176°; O2-C3-C4-O5 -69°; C3-C4-O5-C6 145°; C4-O5-C6-F7 56°; C3-C4-C10-C11 75° | 0.0 |
| 2 | C1-O2-C3-C4 -178°; O2-C3-C4-O5 -177°; C3-C4-O5-C6 142°; C4-O5-C6-F7 55°; C3-C4-C10-C11 -97° | 1.4 |
| 3 | C1-O2-C3-C4 91°; O2-C3-C4-O5 -70°; C3-C4-O5-C6 147°; C4-O5-C6-F7 -65°; C3-C4-C10-C11 -101° | 2.6 |
| 4 | C1-O2-C3-C4 -73°; O2-C3-C4-O5 -61°; C3-C4-O5-C6 143°; C4-O5-C6-F7 57°; C3-C4-C10-C11 -100° | 2.6 |

CC[C@H](Sc1cc(S(N)(=O)=O)sn1)n1nncc1C(=O)OC

| conformer | shape | ΔE (kJ/mol) |
| --- | --- | --- |
| 1 | C1-C2-C3-S4 -64°; C2-C3-S4-C5 -69°; C3-S4-C5-C6 -85°; C6-C7-S8-N9 87°; C7-S8-N9-H30 -56°; hydrogen bond N9-H···N16 2.12 Å | 0.0 |
| 2 | C1-C2-C3-S4 176°; C2-C3-S4-C5 170°; C3-S4-C5-C6 82°; C6-C7-S8-N9 -88°; C7-S8-N9-H30 -75°; hydrogen bond N9-H···N16 2.13 Å | 8.8 |
| 3 | C1-C2-C3-S4 -177°; C2-C3-S4-C5 172°; C3-S4-C5-C6 -93°; C6-C7-S8-N9 -110°; C7-S8-N9-H30 108° | 16.9 |
| 4 | C1-C2-C3-S4 -172°; C2-C3-S4-C5 -92°; C3-S4-C5-C6 71°; C6-C7-S8-N9 -73°; C7-S8-N9-H30 73° | 21.8 |
| 5 | C1-C2-C3-S4 -178°; C2-C3-S4-C5 -171°; C3-S4-C5-C6 -57°; C6-C7-S8-N9 69°; C7-S8-N9-H30 -70° | 25.5 |

CS/C=C/OCS

| conformer | shape | ΔE (kJ/mol) |
| --- | --- | --- |
| 1 | C1-S2-C3-C4 -118°; C3-C4-O5-C6 1°; C4-O5-C6-S7 -75°; O5-C6-S7-H15 -75° | 0.0 |
| 2 | C1-S2-C3-C4 -116°; C3-C4-O5-C6 -4°; C4-O5-C6-S7 -79°; O5-C6-S7-H15 78° | 1.4 |
| 3 | C1-S2-C3-C4 -119°; C3-C4-O5-C6 -169°; C4-O5-C6-S7 69°; O5-C6-S7-H15 67° | 3.6 |
| 4 | C1-S2-C3-C4 -123°; C3-C4-O5-C6 -160°; C4-O5-C6-S7 76°; O5-C6-S7-H15 -80° | 5.4 |

CS/C=C\OCS

| conformer | shape | ΔE (kJ/mol) |
| --- | --- | --- |
| 1 | C1-S2-C3-C4 -179°; C3-C4-O5-C6 -175°; C4-O5-C6-S7 69°; O5-C6-S7-H15 66° | 0.0 |
| 2 | C1-S2-C3-C4 176°; C3-C4-O5-C6 -162°; C4-O5-C6-S7 -68°; O5-C6-S7-H15 -67° | 0.0 |
| 3 | C1-S2-C3-C4 -49°; C3-C4-O5-C6 -170°; C4-O5-C6-S7 68°; O5-C6-S7-H15 66° | 2.4 |
| 4 | C1-S2-C3-C4 29°; C3-C4-O5-C6 -151°; C4-O5-C6-S7 77°; O5-C6-S7-H15 -76° | 2.6 |
| 5 | C1-S2-C3-C4 176°; C3-C4-O5-C6 -169°; C4-O5-C6-S7 -179°; O5-C6-S7-H15 71° | 9.2 |

CS(=O)(=O)C1=CCC[C@H]1[SiH3]

| conformer | shape | ΔE (kJ/mol) |
| --- | --- | --- |
| 1 | C1-S2-C5-C6 117° | 0.0 |
| 2 | C1-S2-C5-C6 119° | 1.0 |
| 3 | C1-S2-C5-C6 -100° | 3.3 |

COC(=O)O/N=C/CCO[C@H]1C[C@](Br)(SCSCN(C)C)S1

| conformer | shape | ΔE (kJ/mol) |
| --- | --- | --- |
| 1 | C1-O2-C3-O4 0°; O2-C3-O5-N6 179°; C3-O5-N6-C7 178°; N6-C7-C8-C9 109°; C7-C8-C9-O10 -178° | 0.0 |
| 2 | C1-O2-C3-O4 0°; O2-C3-O5-N6 178°; C3-O5-N6-C7 179°; N6-C7-C8-C9 113°; C7-C8-C9-O10 57° | 2.2 |
| 3 | C1-O2-C3-O4 0°; O2-C3-O5-N6 180°; C3-O5-N6-C7 174°; N6-C7-C8-C9 110°; C7-C8-C9-O10 -170° | 6.5 |
| 4 | C1-O2-C3-O4 1°; O2-C3-O5-N6 -180°; C3-O5-N6-C7 -178°; N6-C7-C8-C9 -1°; C7-C8-C9-O10 -180° | 6.8 |
| 5 | C1-O2-C3-O4 0°; O2-C3-O5-N6 179°; C3-O5-N6-C7 178°; N6-C7-C8-C9 115°; C7-C8-C9-O10 60° | 10.8 |